Proton affinities, computed (isolated molecules, 298.15 K, from a machine-learned potential, ±0.02 eV):

**Nc1cccc2cc(C3CC3)[nH]c12**

ion formed: atom | proton affinity (eV)
[NH3+]c1cccc2cc(C3CC3)[nH]c12: N | 9.255

**COc1[nH]ccc1NO**

COc1[nH]ccc1[NH2+]O: N | 9.471
C[OH+]c1[nH]ccc1NO: O | 8.500

**CSCC(C(=O)O)S(C)=O**

CSCC(C(=O)O)S(C)=[OH+]: O | 9.241

**Cc1ccc(CCCN)cc1**

Cc1ccc(CCC[NH3+])cc1: N | 9.938

**FC(F)(F)c1ccc2nc(Cl)[nH]c2c1**

FC(F)(F)c1ccc2[nH+]c(Cl)[nH]c2c1: N | 9.341

**CC(C)c1ccc(N(C)C)cn1**

CC(C)c1ccc(N(C)C)c[nH+]1: N | 10.279
CC(C)c1ccc([NH+](C)C)cn1: N | 9.649

**C[Si](C)(C)c1cc2ccnnc2cc1N**

C[Si](C)(C)c1cc2ccn[nH+]c2cc1N: N | 10.316
C[Si](C)(C)c1cc2cc[nH+]nc2cc1N: N | 10.225
C[Si](C)(C)c1cc2ccnnc2cc1[NH3+]: N | 9.126

**CC(CC(N)=O)CC1CC1**

CC(CC(N)=[OH+])CC1CC1: O | 9.356